Bond dissociation enthalpies, calculated (gas phase, 298.15 K, ±0.5 kcal/mol)

NC(=O)c1coc(CO)n1

bond	radicals formed	bond dissociation enthalpy (kcal/mol)
C-H	NC(=O)c1[c]oc(CO)n1 + [H]	123.3
N-H	[NH]C(=O)c1coc(CO)n1 + [H]	115.3
C-C	N[C]=O + OCc1n[c]co1	110.0
C-C	NC(=O)c1co[c]n1 + [CH2]O	108.3
O-H	NC(=O)c1coc(C[O])n1 + [H]	107.4
C-N	[NH2] + O=[C]c1coc(CO)n1	103.1
C-H	NC(=O)c1coc([CH]O)n1 + [H]	81.7
C-O	[CH2]c1nc(C(N)=O)co1 + [OH]	80.6

NC(=O)c1coc(Cl)n1

bond	radicals formed	bond dissociation enthalpy (kcal/mol)
C-H	NC(=O)c1[c]oc(Cl)n1 + [H]	123.5
N-H	[NH]C(=O)c1coc(Cl)n1 + [H]	116.2
C-C	N[C]=O + Clc1n[c]co1	110.3
C-N	[NH2] + O=[C]c1coc(Cl)n1	103.9
C-Cl	NC(=O)c1co[c]n1 + [Cl]	99.6

NC(=O)c1coc(F)n1

bond	radicals formed	bond dissociation enthalpy (kcal/mol)
C-F	NC(=O)c1co[c]n1 + [F]	131.2
C-H	NC(=O)c1[c]oc(F)n1 + [H]	124.0
N-H	[NH]C(=O)c1coc(F)n1 + [H]	116.1
C-C	N[C]=O + Fc1n[c]co1	110.4
C-N	[NH2] + O=[C]c1coc(F)n1	103.9

NC(=O)c1coc(N)n1

bond	radicals formed	bond dissociation enthalpy (kcal/mol)
C-H	NC(=O)c1[c]oc(N)n1 + [H]	123.4
C-N	NC(=O)c1co[c]n1 + [NH2]	116.0
N-H	[NH]C(=O)c1coc(N)n1 + [H]	115.3
C-C	N[C]=O + Nc1n[c]co1	110.4
C-N	[NH2] + Nc1nc([C]=O)co1	102.9
N-H	[NH]c1nc(C(N)=O)co1 + [H]	89.8